**Computed proton affinities (isolated molecules, 298.15 K, ±0.5 kcal/mol)**

CCC1COO1

ion formed: atom; proton affinity (kcal/mol)
- CCC1CO[OH+]1: O; 183.8
- CCC1C[OH+]O1: O; 180.5

O=P(O)(O)OCC(O)Cl

- OC(Cl)COP(O)(O)=[OH+]: O; 206.7
- O=P(O)([OH2+])OCC(O)Cl: O; 180.7
- O=P(O)(O)[OH+]CC(O)Cl: O; 177.9

CC(=O)Oc1cc(N)cc(C(C)(C)C)c1

- CC(=O)Oc1cc([NH3+])cc(C(C)(C)C)c1: N; 213.9
- CC(=[OH+])Oc1cc(N)cc(C(C)(C)C)c1: O; 207.7
- CC(=O)[OH+]c1cc(N)cc(C(C)(C)C)c1: O; 187.8